## Reaction enthalpies from bond strengths (calculated, isolated molecules, 298.15 K, bond dissociation enthalpies in kJ/mol, machine-learned potential, ±2 kJ/mol)

CP(C)CC(=O)CCO + C → CCCC(=O)CP(C)C + O: ΔH -30.3 kJ/mol
  broken: C-O in CP(C)CC(=O)CCO 403.5, C-H in C 438.0
  formed: C-C in CCCC(=O)CP(C)C 375.4, O-H in O 496.4